Computed reaction enthalpies from bond strengths (isolated molecules, 298.15 K, bond dissociation enthalpies in kcal/mol, machine-learned potential, ±0.6 kcal/mol)

CC(=O)Oc1ccc(C(C)(C)C)[nH]1 + hydrogen chloride, Cl → CC(=O)Oc1cc(Cl)c(C(C)(C)C)[nH]1 + hydrogen, [H][H]
Broken: C-H in CC(=O)Oc1ccc(C(C)(C)C)[nH]1 119.1, Cl-H in hydrogen chloride, Cl 103.0
Formed: C-Cl in CC(=O)Oc1cc(Cl)c(C(C)(C)C)[nH]1 100.7, H-H in hydrogen, [H][H] 104.1
ΔH = 222.1 - 204.8 = 17.3 kcal/mol